# Conformers, calculated (isolated molecules, atoms numbered as in the SMILES, hydrogens last, ±0.4 kJ/mol)

## C#CCCC(=O)/N=C\P(C)C

| conformer | shape | energy above the lowest (kJ/mol) |
| --- | --- | --- |
| 1 | C2-C3-C4-C5 -180°; C3-C4-C5-O6 2°; C4-C5-N7-C8 104°; N7-C8-P9-C10 86° | 0.0 |
| 2 | C2-C3-C4-C5 70°; C3-C4-C5-O6 14°; C4-C5-N7-C8 98°; N7-C8-P9-C10 178° | 3.6 |
| 3 | C2-C3-C4-C5 -73°; C3-C4-C5-O6 -14°; C4-C5-N7-C8 104°; N7-C8-P9-C10 -171° | 4.1 |

## C#CCCC(=O)/N=C/S(C)(=O)=O

| conformer | shape | energy above the lowest (kJ/mol) |
| --- | --- | --- |
| 1 | C2-C3-C4-C5 -56°; C3-C4-C5-O6 135°; C4-C5-N7-C8 115°; N7-C8-S9-C10 -14° | 0.0 |
| 2 | C2-C3-C4-C5 179°; C3-C4-C5-O6 -4°; C4-C5-N7-C8 -131°; N7-C8-S9-C10 4° | 0.5 |
| 3 | C2-C3-C4-C5 68°; C3-C4-C5-O6 22°; C4-C5-N7-C8 121°; N7-C8-S9-C10 -11° | 1.4 |
| 4 | C2-C3-C4-C5 180°; C3-C4-C5-O6 0°; C4-C5-N7-C8 -180°; N7-C8-S9-C10 1° | 4.7 |

## C#CCCC(=O)/N=C\[Si](C)(C)C

| conformer | shape | energy above the lowest (kJ/mol) |
| --- | --- | --- |
| 1 | C2-C3-C4-C5 -179°; C3-C4-C5-O6 -6°; C4-C5-N7-C8 -118°; N7-C8-Si9-C10 -87° | 0.0 |
| 2 | C2-C3-C4-C5 -75°; C3-C4-C5-O6 -11°; C4-C5-N7-C8 -134°; N7-C8-Si9-C10 156° | 2.1 |
| 3 | C2-C3-C4-C5 -72°; C3-C4-C5-O6 -11°; C4-C5-N7-C8 120°; N7-C8-Si9-C10 -38° | 5.0 |

## C#CCCC(=O)/N=C/c1ccc(C)cc1

| conformer | shape | energy above the lowest (kJ/mol) |
| --- | --- | --- |
| 1 | C2-C3-C4-C5 179°; C3-C4-C5-O6 5°; C4-C5-N7-C8 141°; N7-C8-C9-C10 -180° | 0.0 |
| 2 | C2-C3-C4-C5 -71°; C3-C4-C5-O6 -20°; C4-C5-N7-C8 -141°; N7-C8-C9-C10 180° | 2.0 |
| 3 | C2-C3-C4-C5 70°; C3-C4-C5-O6 22°; C4-C5-N7-C8 139°; N7-C8-C9-C10 0° | 2.3 |
| 4 | C2-C3-C4-C5 180°; C3-C4-C5-O6 0°; C4-C5-N7-C8 -180°; N7-C8-C9-C10 -180° | 3.0 |
| 5 | C2-C3-C4-C5 179°; C3-C4-C5-O6 104°; C4-C5-N7-C8 -141°; N7-C8-C9-C10 -179° | 5.2 |

## C#CCCC(=O)/N=C\c1ccc(C)cc1

| conformer | shape | energy above the lowest (kJ/mol) |
| --- | --- | --- |
| 1 | C2-C3-C4-C5 75°; C3-C4-C5-O6 11°; C4-C5-N7-C8 91°; N7-C8-C9-C10 -167° | 0.0 |
| 2 | C2-C3-C4-C5 -179°; C3-C4-C5-O6 -5°; C4-C5-N7-C8 -85°; N7-C8-C9-C10 -21° | 0.2 |
| 3 | C2-C3-C4-C5 -179°; C3-C4-C5-O6 -4°; C4-C5-N7-C8 -87°; N7-C8-C9-C10 -19° | 0.3 |
| 4 | C2-C3-C4-C5 179°; C3-C4-C5-O6 5°; C4-C5-N7-C8 86°; N7-C8-C9-C10 -159° | 0.3 |
| 5 | C2-C3-C4-C5 -179°; C3-C4-C5-O6 -4°; C4-C5-N7-C8 -85°; N7-C8-C9-C10 157° | 0.4 |

## C#CCCC(=O)/N=C/c1ccc(N)cc1

| conformer | shape | energy above the lowest (kJ/mol) |
| --- | --- | --- |
| 1 | C2-C3-C4-C5 179°; C3-C4-C5-O6 0°; C4-C5-N7-C8 143°; N7-C8-C9-C10 -3°; C11-C12-N13-H24 -160° | 0.0 |
| 2 | C2-C3-C4-C5 -58°; C3-C4-C5-O6 137°; C4-C5-N7-C8 137°; N7-C8-C9-C10 180°; C11-C12-N13-H24 159° | 2.0 |
| 3 | C2-C3-C4-C5 -71°; C3-C4-C5-O6 -22°; C4-C5-N7-C8 -143°; N7-C8-C9-C10 -179°; C11-C12-N13-H24 -24° | 2.3 |
| 4 | C2-C3-C4-C5 70°; C3-C4-C5-O6 19°; C4-C5-N7-C8 142°; N7-C8-C9-C10 179°; C11-C12-N13-H24 -159° | 2.4 |
| 5 | C2-C3-C4-C5 178°; C3-C4-C5-O6 99°; C4-C5-N7-C8 -148°; N7-C8-C9-C10 180°; C11-C12-N13-H24 -159° | 5.0 |